Computed enthalpies of isomers (gas phase, 298.15 K):

C11H17F3O (±0.2 kcal/mol)

| isomer | ΔH relative to the lowest isomer listed (kcal/mol) |
| --- | --- |
| FC(F)(F)O[C@@H]1CC[C@@H](C2CCC2)CC1 | 0.0 |
| FC(F)(F)O[C@@H]1CC[C@H](C2CCC2)CC1 | 0.3 |

C5H9NO2 (±0.18 kcal/mol)

| isomer | ΔH relative to the lowest isomer listed (kcal/mol) |
| --- | --- |
| CC(C)/C=C/[N+](=O)[O-] | 0.0 |
| CC(C)/C=C\[N+](=O)[O-] | 2.4 |

C9H11NO3SSi (±0.7 kcal/mol)

| isomer | ΔH relative to the lowest isomer listed (kcal/mol) |
| --- | --- |
| CS(=O)(=O)[SiH2]OCc1ccc(C#N)cc1 | 0.0 |
| O=C(Cc1ccc([N+](=O)[O-])cc1)SC[SiH3] | 66.1 |
| O=[N+]([O-])c1ccc(COC(=S)C[SiH3])cc1 | 78.5 |
| O=[N+]([O-])c1ccc(CC(=S)OC[SiH3])cc1 | 83.9 |

C16H16BrN3OS2 (±0.3 kcal/mol)

| isomer | ΔH relative to the lowest isomer listed (kcal/mol) |
| --- | --- |
| O=C(Nc1cccc2nc3c(nc12)CCS3)[C@H]1C[C@H](CBr)CS1 | 0.0 |
| O=C(Nc1cccc2nc3c(nc12)CCS3)[C@H]1C[C@@H](CBr)CS1 | 1.0 |

C6H14N2 (±0.18 kcal/mol)

| isomer | ΔH relative to the lowest isomer listed (kcal/mol) |
| --- | --- |
| CC(C)C/C=N/CN | 0.0 |
| CC(C)C/C=N\CN | 3.2 |

C14H20N2OS (±0.8 kcal/mol)

| isomer | ΔH relative to the lowest isomer listed (kcal/mol) |
| --- | --- |
| CC(=O)Nc1ccccc1NC[C@H]1CCCCS1 | 0.0 |
| c1ncc(CC[C@H]2CO[C@@H]3CCCS[C@H]3C2)cn1 | 16.6 |
| c1cc2c(c(O[C@H]3CCNCSC3)c1)CCCN2 | 25.2 |
| c1coc(C[C@]23NCS[C@]24CCCC[C@H]4CN3)c1 | 25.6 |
| c1cnc2c(n1)CCCC[C@H]2SC[C@H]1CCOC1 | 26.5 |
| CCOc1ncnc2c1S[C@H](CCC1CCC1)C2 | 28.0 |
| c1cc2c(cc1CC[C@H]1COCCCS1)NCN2 | 33.3 |
| NCS[C@]1(/N=C/c2ccoc2)CC[C@@H]2CCC[C@@H]21 | 40.4 |

C14H17NO (±0.7 kcal/mol)

| isomer | ΔH relative to the lowest isomer listed (kcal/mol) |
| --- | --- |
| Cc1ccc(CC(=O)/N=C\C2CCC2)cc1 | 0.0 |
| O=C(CCc1ccccc1)/N=C\C1CCC1 | 1.1 |
| O=C(CC1CCC1)/N=C/Cc1ccccc1 | 2.5 |
| CC#CCN(C)C(=O)Cc1ccc(C)cc1 | 9.0 |
| COc1ccc([C@H](C#N)CC2CCC2)cc1 | 9.7 |
| CC#CC/N=C(\Cc1ccc(C)cc1)OC | 26.8 |
| CC#CC/N=C(\CCc1ccccc1)OC | 27.9 |
| C#CCC/N=C(\CCc1ccccc1)OC | 28.2 |

C16H18N2O3S (±0.3 kcal/mol)

| isomer | ΔH relative to the lowest isomer listed (kcal/mol) |
| --- | --- |
| C[C@H](OCc1ccsn1)c1cccc(C(=O)[C@H]2NCCO2)c1 | 0.0 |
| C[C@H](OCc1ccsn1)c1cccc(C(=O)[C@@H]2NCCO2)c1 | 0.4 |